Electron affinities of radicals (calculated, gas phase, 298.15 K, from a machine-learned potential, ±1.9 kJ/mol)

radical	anion	electron affinity (kJ/mol)
[CH2]C(=O)NCC(C)CS	[CH2-]C(=O)NCC(C)CS	184
CC(=O)[N]CC(C)CS	CC(=O)[N-]CC(C)CS	290
CC(=O)NCC(C)C[S]	CC(=O)NCC(C)C[S-]	258
O=C([CH]C1CC1)SCF	O=C([CH-]C1CC1)SCF	210
[NH]C(N)C(=O)OCS	[NH-]C(N)C(=O)OCS	160
N[C](N)C(=O)OCS	N[C-](N)C(=O)OCS	97
NC(N)C(=O)OC[S]	NC(N)C(=O)OC[S-]	256
O=C(F)[CH]C1CCC1	O=C(F)[CH-]C1CCC1	204
CC#CC([O])CC=O	CC#CC([O-])CC=O	250
CC#CC(O)[CH]C=O	CC#CC(O)[CH-]C=O	227
CSCC#CC[NH]	CSCC#CC[NH-]	114